# Enthalpies of homolysis (computed, isolated molecules, 298.15 K, some bonds left out, ±2 kJ/mol)

## CCCC=CC(=O)CCN

bond,radicals formed,enthalpy of homolysis (kJ/mol)
C-H,CCCC=[C]C(=O)CCN + [H],457.9
C-H,CCC[C]=CC(=O)CCN + [H],450.2
C-H,[CH2]CCC=CC(=O)CCN + [H],424.5
C-C,[CH2]CC + [CH]=CC(=O)CCN,423.6
N-H,CCCC=CC(=O)CC[NH] + [H],421.6
C-H,C[CH]CC=CC(=O)CCN + [H],414.4
C-C,[CH]=CCCC + NCC[C]=O,407.1
C-H,CCCC=CC(=O)[CH]CN + [H],392.4
C-H,CCCC=CC(=O)C[CH]N + [H],385.0
C-C,[CH3] + [CH2]CC=CC(=O)CCN,375.9
C-N,[CH2]CC(=O)C=CCCC + [NH2],362.9
C-C,CCCC=C[C]=O + [CH2]CN,354.6
C-H,CC[CH]C=CC(=O)CCN + [H],346.8
C-C,[CH2]C(=O)C=CCCC + [CH2]N,325.8
C-C,[CH2]C + [CH2]C=CC(=O)CCN,301.8

## C=CC(OC(=O)C[SiH3])S(C)(=O)=O

bond,radicals formed,enthalpy of homolysis (kJ/mol)
C-H,[CH]=CC(OC(=O)C[SiH3])S(C)(=O)=O + [H],471.1
C-H,C=[C]C(OC(=O)C[SiH3])S(C)(=O)=O + [H],461.6
C-H,[CH2]S(=O)(=O)C(C=C)OC(=O)C[SiH3] + [H],439.3
C-C,[CH]=C + CS(=O)(=O)[CH]OC(=O)C[SiH3],422.8
C-H,C=CC(OC(=O)[CH][SiH3])S(C)(=O)=O + [H],404.2
C-C,C=CC(O[C]=O)S(C)(=O)=O + [CH2][SiH3],395.3
Si-H,C=CC(OC(=O)C[SiH2])S(C)(=O)=O + [H],383.5
C-H,C=C[C](OC(=O)C[SiH3])S(C)(=O)=O + [H],356.3
C-Si,[CH2]C(=O)OC(C=C)S(C)(=O)=O + [SiH3],352.4
C-O,C=C[CH]S(C)(=O)=O + [O]C(=O)C[SiH3],306.1
C-S,C=CC(OC(=O)C[SiH3])[S](=O)=O + [CH3],295.9
C-S,C=C[CH]OC(=O)C[SiH3] + C[S](=O)=O,221.4

## C#Cc1ccc(C=O)c(SC)c1

bond,radicals formed,enthalpy of homolysis (kJ/mol)
C-C,[C]#C + CSc1c[c]ccc1C=O,583.0
C-H,[C]#Cc1ccc(C=O)c(SC)c1 + [H],547.1
C-H,C#Cc1c[c]c(C=O)c(SC)c1 + [H],480.4
C-H,C#Cc1[c]cc(C=O)c(SC)c1 + [H],478.2
C-H,C#Cc1[c]c(SC)c(C=O)cc1 + [H],469.4
C-C,C#Cc1cc[c]c(SC)c1 + [CH]=O,402.8
C-H,C#Cc1ccc(C=O)c(S[CH2])c1 + [H],392.5
C-H,C#Cc1ccc([C]=O)c(SC)c1 + [H],372.0
C-S,C#Cc1c[c]c(C=O)cc1 + C[S],354.6
C-S,C#Cc1ccc(C=O)c([S])c1 + [CH3],283.7

## C=CC=Cc1cccs1

bond,radicals formed,enthalpy of homolysis (kJ/mol)
C-C,[CH]=CC=C + [c]1cccs1,519.7
C-H,C=CC=Cc1cc[c]s1 + [H],491.9
C-C,[CH]=C + [CH]=Cc1cccs1,491.8
C-H,C=CC=Cc1[c]ccs1 + [H],483.8
C-H,C=CC=Cc1c[c]cs1 + [H],483.3
C-H,[CH]=CC=Cc1cccs1 + [H],468.4
C-H,C=CC=[C]c1cccs1 + [H],435.1
C-H,C=C[C]=Cc1cccs1 + [H],433.7
C-H,C=[C]C=Cc1cccs1 + [H],400.8

## CCCOC(=O)C(O)C(=O)O

bond,radicals formed,enthalpy of homolysis (kJ/mol)
O-H,CCCOC(=O)C([O])C(=O)O + [H],470.6
C-O,CCCOC(=O)C(O)[C]=O + [OH],459.0
C-O,CCC[O] + O=[C]C(O)C(=O)O,427.5
C-H,[CH2]CCOC(=O)C(O)C(=O)O + [H],426.4
C-H,C[CH]COC(=O)C(O)C(=O)O + [H],417.5
C-H,CC[CH]OC(=O)C(O)C(=O)O + [H],415.0
C-O,[CH2]CC + [O]C(=O)C(O)C(=O)O,393.3
C-C,[CH3] + [CH2]COC(=O)C(O)C(=O)O,383.6
C-C,[CH2]C + [CH2]OC(=O)C(O)C(=O)O,383.2
C-O,CCCOC(=O)[CH]C(=O)O + [OH],365.2
C-H,CCCOC(=O)[C](O)C(=O)O + [H],352.4
C-C,CCCO[C]=O + O=C(O)[CH]O,315.2
C-C,CCCOC(=O)[CH]O + O=[C]O,313.8